Calculated deprotonation enthalpies (gas phase, 298.15 K, from a machine-learned potential, ±2 kJ/mol)

C#CN1CCN(O)CC1:

ion formed	atom	deprotonation enthalpy (kJ/mol)
C#CN1CCN([O-])CC1	O	1542.1
[C-]#CN1CCN(O)CC1	C	1586.3

CC(=O)Oc1nc2ccc(C(=O)O)cc2[nH]1:

ion formed	atom	deprotonation enthalpy (kJ/mol)
CC(=O)Oc1nc2ccc(C(=O)O)cc2[n-]1	N	1363.0
CC(=O)Oc1nc2ccc(C(=O)[O-])cc2[nH]1	O	1422.7
[CH2-]C(=O)Oc1nc2ccc(C(=O)O)cc2[nH]1	C	1429.8